Deprotonation enthalpies, calculated (gas phase, 298.15 K, ±0.5 kcal/mol):

CSc1ccc(OC(C)=O)cn1:

ion formed	atom	deprotonation enthalpy (kcal/mol)
[CH2-]C(=O)Oc1ccc(SC)nc1	C	357.2

CSc1ccc(OC(C)=O)nc1:

ion formed	atom	deprotonation enthalpy (kcal/mol)
[CH2-]C(=O)Oc1ccc(SC)cn1	C	356.2